# Torsional profiles (computed, gas phase, the rest relaxed at each angle, atoms numbered as in the SMILES, hydrogens last, ±0.4 kJ/mol)

## CC[C@@H](Br)C#N

{"c1_c2_c3_br4_angle_degrees": -150, "relative_energy_kj_per_mol": 11}
{"c1_c2_c3_br4_angle_degrees": -120, "relative_energy_kj_per_mol": 20}
{"c1_c2_c3_br4_angle_degrees": -90, "relative_energy_kj_per_mol": 7}
{"c1_c2_c3_br4_angle_degrees": -60, "relative_energy_kj_per_mol": 0}
{"c1_c2_c3_br4_angle_degrees": -30, "relative_energy_kj_per_mol": 14}
{"c1_c2_c3_br4_angle_degrees": 0, "relative_energy_kj_per_mol": 24}
{"c1_c2_c3_br4_angle_degrees": 30, "relative_energy_kj_per_mol": 13}
{"c1_c2_c3_br4_angle_degrees": 60, "relative_energy_kj_per_mol": 1}
{"c1_c2_c3_br4_angle_degrees": 90, "relative_energy_kj_per_mol": 8}
{"c1_c2_c3_br4_angle_degrees": 120, "relative_energy_kj_per_mol": 17}
{"c1_c2_c3_br4_angle_degrees": 150, "relative_energy_kj_per_mol": 7}
{"c1_c2_c3_br4_angle_degrees": 180, "relative_energy_kj_per_mol": 0}

## C=C[C@@H]1C[C@@H]1C1CCC1

{"c4_c5_c6_c7_angle_degrees": -150, "relative_energy_kj_per_mol": 14}
{"c4_c5_c6_c7_angle_degrees": -120, "relative_energy_kj_per_mol": 12}
{"c4_c5_c6_c7_angle_degrees": -90, "relative_energy_kj_per_mol": 25}
{"c4_c5_c6_c7_angle_degrees": -60, "relative_energy_kj_per_mol": 16}
{"c4_c5_c6_c7_angle_degrees": -30, "relative_energy_kj_per_mol": 5}
{"c4_c5_c6_c7_angle_degrees": 0, "relative_energy_kj_per_mol": 5}
{"c4_c5_c6_c7_angle_degrees": 30, "relative_energy_kj_per_mol": 9}
{"c4_c5_c6_c7_angle_degrees": 60, "relative_energy_kj_per_mol": 6}
{"c4_c5_c6_c7_angle_degrees": 90, "relative_energy_kj_per_mol": 0}
{"c4_c5_c6_c7_angle_degrees": 120, "relative_energy_kj_per_mol": 3}
{"c4_c5_c6_c7_angle_degrees": 150, "relative_energy_kj_per_mol": 13}
{"c4_c5_c6_c7_angle_degrees": 180, "relative_energy_kj_per_mol": 16}